Reaction enthalpies from bond strengths, computed (isolated molecules, 298.15 K, bond dissociation enthalpies in kJ/mol, machine-learned potential, ±2 kJ/mol)

CNC(=O)c1cccc(N)c1 + chloromethane (CCl) -> CNC(=O)c1cccc(NC)c1 + hydrogen chloride (Cl): ΔH -2 kJ/mol
  broken: N-H in CNC(=O)c1cccc(N)c1 383, C-Cl in chloromethane (CCl) 350
  formed: N-C in CNC(=O)c1cccc(NC)c1 304, H-Cl in hydrogen chloride (Cl) 431